## Calculated reaction thermochemistry (gas phase, 298.15 K, from a machine-learned potential, ±0.8 kcal/mol)

{"reaction": "C=CB(O)O + C=COC(C)c1ccc(F)cc1 → C=COC(C=CB(O)O)c1ccc(F)cc1 + methane, C", "heat_of_reaction_kcal_per_mol": -3.9}
{"reaction": "C=COC(c1ccc(F)cc1)C(Cl)CB(O)O → C=COC(C=CB(O)O)c1ccc(F)cc1 + hydrogen chloride, Cl", "heat_of_reaction_kcal_per_mol": 17.0}
{"reaction": "CC#CC=CC(COC)OC(Br)CBr → C=COC(C=CC#CC)COC + bromine, BrBr", "heat_of_reaction_kcal_per_mol": 26.6}
{"reaction": "C=COC(C=CC=CC)COC → C=COC(C=CC#CC)COC + hydrogen, [H][H]", "heat_of_reaction_kcal_per_mol": 39.1}